Computed heats of reaction (isolated molecules, 298.15 K, from a machine-learned potential, ±3 kJ/mol)

| reaction | type | reaction enthalpy (kJ/mol) | ΔG (kJ/mol) |
| --- | --- | --- | --- |
| O=C(NC(O)O)c1ccccc1 ⇌ O=C(O)NC(=O)c1ccccc1 + [H][H] | loss of hydrogen from the alcohol | -11 | -45 |
| O=C(NC(O)O)c1ccccc1 + ClCl ⇌ O=C(NC(O)O)c1ccccc1Cl + Cl | chlorination of the aromatic ring | -114 | -112 |
| O=C(NC(O)O)c1ccccc1 + O ⇌ NC(O)O + O=C(O)c1ccccc1 | hydrolysis of the C(=O)-N bond | 10 | 2 |
| O=C(NC(O)O)c1ccccc1 + ClCl ⇌ O=C(NC(O)O)c1cccc(Cl)c1 + Cl | chlorination of the aromatic ring | -123 | -121 |
| CC(=O)Nc1cscc1Cl + ClCl ⇌ O=C(CCl)Nc1cscc1Cl + Cl | chlorination of a saturated carbon | -111 | -105 |
| CC(=O)Nc1cscc1Cl + ClCl ⇌ CC(=O)Nc1csc(Cl)c1Cl + Cl | chlorination of the aromatic ring | -102 | -100 |
| CC(=O)Nc1cscc1Cl + O ⇌ CC(=O)O + Nc1cscc1Cl | hydrolysis of the C(=O)-N bond | 16 | 10 |